Calculated positions (Å), a molecule relaxed and distorted. Atoms in the order of the SMILES, hydrogens last

**C#CC[C@H]1NC(=O)[C@@H]1[Si](C)(C)C**

0.240 eV higher:
atom	x (Å)	y (Å)	z (Å)
C1	-3.082	0.424	-2.049
C2	-2.934	-0.125	-0.987
C3	-2.694	-0.851	0.297
C4	-1.365	-0.319	0.897
N5	-0.974	-1.050	2.103
C6	0.194	-1.543	1.568
O7	1.088	-2.192	2.042
C8	-0.086	-0.879	0.215
Si9	1.256	0.343	-0.295
C10	1.606	1.445	1.171
C11	2.771	-0.642	-0.742
C12	0.646	1.352	-1.742
H13	-3.225	0.901	-2.986
H14	-3.507	-0.515	0.992
H15	-2.684	-1.849	0.193
H16	-1.357	0.766	1.029
H17	-1.239	-0.932	3.068
H18	-0.293	-1.596	-0.582
H19	1.935	0.855	2.028
H20	2.398	2.158	0.934
H21	0.728	2.020	1.470
H22	3.056	-1.283	0.093
H23	2.590	-1.279	-1.609
H24	3.612	0.012	-0.978
H25	0.413	0.712	-2.593
H26	-0.259	1.906	-1.487
H27	1.406	2.070	-2.058

Relaxed:
atom	x (Å)	y (Å)	z (Å)
C1	-3.082	0.424	-2.049
C2	-2.934	-0.125	-0.987
C3	-2.695	-0.764	0.306
C4	-1.365	-0.319	0.897
N5	-0.974	-1.050	2.103
C6	0.194	-1.543	1.568
O7	1.088	-2.192	2.042
C8	-0.086	-0.879	0.215
Si9	1.256	0.343	-0.295
C10	1.606	1.445	1.171
C11	2.771	-0.642	-0.742
C12	0.646	1.352	-1.742
H13	-3.225	0.901	-2.986
H14	-3.507	-0.515	0.992
H15	-2.684	-1.849	0.193
H16	-1.357	0.766	1.029
H17	-1.239	-0.932	3.068
H18	-0.293	-1.596	-0.582
H19	1.935	0.855	2.028
H20	2.398	2.158	0.934
H21	0.728	2.020	1.470
H22	3.056	-1.283	0.093
H23	2.590	-1.279	-1.609
H24	3.612	0.012	-0.978
H25	0.413	0.712	-2.593
H26	-0.259	1.906	-1.487
H27	1.406	2.070	-2.058